## Conformers, computed (isolated molecules, atoms numbered as in the SMILES, hydrogens last, ±0.4 kJ/mol)

### CO[C@H](Br)[Si](C)(C)n1nc(S(C)(=O)=O)cc1NO

{"conformer": "1", "shape": "C1-O2-C3-Br4 -72°; O2-C3-Si5-C6 56°; C3-Si5-N8-N9 -107°; N9-C10-S11-C12 -54°; C15-C16-N17-O18 14°; hydrogen bond N17-H···O2 2.07 Å", "energy_above_the_lowest_kj_per_mol": 0.00}
{"conformer": "2", "shape": "C1-O2-C3-Br4 -73°; O2-C3-Si5-C6 52°; C3-Si5-N8-N9 -100°; N9-C10-S11-C12 -55°; C15-C16-N17-O18 83°; hydrogen bond O18-H···O2 1.92 Å", "energy_above_the_lowest_kj_per_mol": 0.82}
{"conformer": "3", "shape": "C1-O2-C3-Br4 -72°; O2-C3-Si5-C6 -174°; C3-Si5-N8-N9 -110°; N9-C10-S11-C12 -9°; C15-C16-N17-O18 15°; hydrogen bond N17-H···O2 2.06 Å", "energy_above_the_lowest_kj_per_mol": 1.45}
{"conformer": "4", "shape": "C1-O2-C3-Br4 -80°; O2-C3-Si5-C6 51°; C3-Si5-N8-N9 -34°; N9-C10-S11-C12 -64°; C15-C16-N17-O18 -128°", "energy_above_the_lowest_kj_per_mol": 4.10}
{"conformer": "5", "shape": "C1-O2-C3-Br4 -71°; O2-C3-Si5-C6 55°; C3-Si5-N8-N9 -158°; N9-C10-S11-C12 56°; C15-C16-N17-O18 -4°", "energy_above_the_lowest_kj_per_mol": 8.06}

### C=CC/C=C/c1ccc(C(F)(F)F)cc1

{"conformer": "1", "shape": "C1-C2-C3-C4 -117°; C2-C3-C4-C5 -117°; C4-C5-C6-C7 -15°; C8-C9-C10-F11 -98°", "energy_above_the_lowest_kj_per_mol": 0.00}
{"conformer": "2", "shape": "C1-C2-C3-C4 11°; C2-C3-C4-C5 -116°; C4-C5-C6-C7 -162°; C8-C9-C10-F11 -21°", "energy_above_the_lowest_kj_per_mol": 0.51}
{"conformer": "3", "shape": "C1-C2-C3-C4 -117°; C2-C3-C4-C5 13°; C4-C5-C6-C7 -164°; C8-C9-C10-F11 39°", "energy_above_the_lowest_kj_per_mol": 0.78}
{"conformer": "4", "shape": "C1-C2-C3-C4 -122°; C2-C3-C4-C5 120°; C4-C5-C6-C7 -169°; C8-C9-C10-F11 -16°", "energy_above_the_lowest_kj_per_mol": 2.05}

### CC#C[C@H]1C[C@H]1C1CCC1

{"conformer": "1", "shape": "C5-C6-C7-C8 160°", "energy_above_the_lowest_kj_per_mol": 0.00}
{"conformer": "2", "shape": "C5-C6-C7-C8 159°", "energy_above_the_lowest_kj_per_mol": 0.03}
{"conformer": "3", "shape": "C5-C6-C7-C8 -100°", "energy_above_the_lowest_kj_per_mol": 4.11}
{"conformer": "4", "shape": "C5-C6-C7-C8 -86°", "energy_above_the_lowest_kj_per_mol": 4.97}
{"conformer": "5", "shape": "C5-C6-C7-C8 25°", "energy_above_the_lowest_kj_per_mol": 6.78}

### C=CC(=O)[C@]12CCCC[C@@]1(CN)C[C@H](C(C)=O)CC2

{"conformer": "1", "shape": "C1-C2-C3-O4 -11°; C2-C3-C5-C6 -47°; C9-C10-C11-N12 56°; C10-C11-N12-H33 -164°; C13-C14-C15-C16 -43°; C3 on C5 equatorial; C19 on C5 axial; C11 on C10 axial; C13 on C10 equatorial; C3 on C5 axial; C6 on C5 equatorial; C9 on C10 axial; C11 on C10 equatorial; C15 on C14 equatorial", "energy_above_the_lowest_kj_per_mol": 0.00}
{"conformer": "2", "shape": "C1-C2-C3-O4 22°; C2-C3-C5-C6 -8°; C9-C10-C11-N12 -163°; C10-C11-N12-H33 174°; C13-C14-C15-C16 -46°; C3 on C5 equatorial; C19 on C5 axial; C11 on C10 axial; C13 on C10 equatorial; C3 on C5 axial; C6 on C5 equatorial; C9 on C10 axial; C11 on C10 equatorial; C15 on C14 equatorial", "energy_above_the_lowest_kj_per_mol": 0.43}
{"conformer": "3", "shape": "C1-C2-C3-O4 10°; C2-C3-C5-C6 -23°; C9-C10-C11-N12 -87°; C10-C11-N12-H33 -160°; C13-C14-C15-C16 -177°; C3 on C5 equatorial; C19 on C5 axial; C11 on C10 axial; C13 on C10 equatorial; C3 on C5 axial; C6 on C5 equatorial; C9 on C10 axial; C11 on C10 equatorial; C15 on C14 equatorial", "energy_above_the_lowest_kj_per_mol": 8.37}
{"conformer": "4", "shape": "C1-C2-C3-O4 145°; C2-C3-C5-C6 -37°; C9-C10-C11-N12 57°; C10-C11-N12-H33 -164°; C13-C14-C15-C16 -44°; C3 on C5 equatorial; C19 on C5 axial; C11 on C10 axial; C13 on C10 equatorial; C3 on C5 axial; C6 on C5 equatorial; C9 on C10 axial; C11 on C10 equatorial; C15 on C14 equatorial", "energy_above_the_lowest_kj_per_mol": 15.62}

### C=CC(=O)[C@]12CCCC[C@@]1(CN)C[C@@H](C(C)=O)CC2

{"conformer": "1", "shape": "C1-C2-C3-O4 7°; C2-C3-C5-C6 -65°; C9-C10-C11-N12 67°; C10-C11-N12-H33 -67°; C13-C14-C15-C16 -60°", "energy_above_the_lowest_kj_per_mol": 0.00}
{"conformer": "2", "shape": "C1-C2-C3-O4 -7°; C2-C3-C5-C6 -50°; C9-C10-C11-N12 55°; C10-C11-N12-H33 -81°; C13-C14-C15-C16 -60°", "energy_above_the_lowest_kj_per_mol": 0.47}
{"conformer": "3", "shape": "C1-C2-C3-O4 3°; C2-C3-C5-C6 -70°; C9-C10-C11-N12 141°; C10-C11-N12-H33 -159°; C13-C14-C15-C16 -86°; hydrogen bond N12-H···O4 2.04 Å", "energy_above_the_lowest_kj_per_mol": 2.92}
{"conformer": "4", "shape": "C1-C2-C3-O4 2°; C2-C3-C5-C6 -69°; C9-C10-C11-N12 -77°; C10-C11-N12-H33 -92°; C13-C14-C15-C16 -88°; hydrogen bond N12-H···O4 2.23 Å", "energy_above_the_lowest_kj_per_mol": 3.75}
{"conformer": "5", "shape": "C1-C2-C3-O4 5°; C2-C3-C5-C6 -65°; C9-C10-C11-N12 63°; C10-C11-N12-H33 61°; C13-C14-C15-C16 -88°", "energy_above_the_lowest_kj_per_mol": 4.49}

### CC#CCOCOCC(=O)OC

{"conformer": "1", "shape": "C3-C4-O5-C6 66°; C4-O5-C6-O7 67°; O5-C6-O7-C8 67°; C6-O7-C8-C9 77°; O7-C8-C9-O10 -5°", "energy_above_the_lowest_kj_per_mol": 0.00}
{"conformer": "2", "shape": "C3-C4-O5-C6 -69°; C4-O5-C6-O7 -73°; O5-C6-O7-C8 -69°; C6-O7-C8-C9 79°; O7-C8-C9-O10 -147°", "energy_above_the_lowest_kj_per_mol": 3.15}
{"conformer": "3", "shape": "C3-C4-O5-C6 93°; C4-O5-C6-O7 -63°; O5-C6-O7-C8 -64°; C6-O7-C8-C9 -77°; O7-C8-C9-O10 7°", "energy_above_the_lowest_kj_per_mol": 3.54}
{"conformer": "4", "shape": "C3-C4-O5-C6 180°; C4-O5-C6-O7 -67°; O5-C6-O7-C8 -66°; C6-O7-C8-C9 -76°; O7-C8-C9-O10 4°", "energy_above_the_lowest_kj_per_mol": 3.96}
{"conformer": "5", "shape": "C3-C4-O5-C6 -177°; C4-O5-C6-O7 66°; O5-C6-O7-C8 65°; C6-O7-C8-C9 -141°; O7-C8-C9-O10 -151°", "energy_above_the_lowest_kj_per_mol": 11.44}